## Bond dissociation enthalpies (computed, gas phase, 298.15 K, machine-learned potential, ±1.9 kJ/mol)

### N#Cc1nc(CN)cs1

bond: radicals formed; bond dissociation enthalpy (kJ/mol)
C-C: [C]#N + NCc1cs[c]n1; 534.3
C-H: N#Cc1nc(CN)[c]s1 + [H]; 496.9
C-C: N#Cc1n[c]cs1 + [CH2]N; 419.0
N-H: N#Cc1nc(C[NH])cs1 + [H]; 416.3
C-H: N#Cc1nc([CH]N)cs1 + [H]; 333.9
C-N: [CH2]c1csc(C#N)n1 + [NH2]; 314.9

### C=CC(OC=N)C(C)C

C-H: [CH]=CC(OC=N)C(C)C + [H]; 465.7
C-H: C=[C]C(OC=N)C(C)C + [H]; 455.3
C-H: [CH2]C(C)C(C=C)OC=N + [H]; 426.8
C-H: C=CC(O[C]=N)C(C)C + [H]; 417.6
N-H: C=CC(OC=[N])C(C)C + [H]; 413.2
C-C: [CH]=C + CC(C)[CH]OC=N; 411.6
C-O: C=CC([O])C(C)C + [CH]=N; 410.9
C-H: C=CC(OC=N)[C](C)C + [H]; 404.3
C-C: C=CC([CH]C)OC=N + [CH3]; 369.9
C-H: C=C[C](OC=N)C(C)C + [H]; 358.7
C-C: C=C[CH]OC=N + C[CH]C; 302.4
C-O: C=C[CH]C(C)C + N=C[O]; 284.0

### C=CC(=O)C(=O)CN

C-H: [CH]=CC(=O)C(=O)CN + [H]; 465.2
C-H: C=[C]C(=O)C(=O)CN + [H]; 448.2
N-H: C=CC(=O)C(=O)C[NH] + [H]; 421.3
C-C: [CH]=C + NCC(=O)[C]=O; 397.0
C-N: [CH2]C(=O)C(=O)C=C + [NH2]; 329.7
C-C: C=CC(=O)[C]=O + [CH2]N; 318.8
C-C: C=C[C]=O + NC[C]=O; 302.8
C-H: C=CC(=O)C(=O)[CH]N + [H]; 298.4

### COCC=C(C)OC

C-H: COC[C]=C(C)OC + [H]; 458.2
C-C: CO[C]=CCOC + [CH3]; 425.2
C-O: C[C]=CCOC + C[O]; 415.5
C-H: [CH2]OC(C)=CCOC + [H]; 411.3
C-C: [CH2]OC + [CH]=C(C)OC; 406.7
C-H: [CH2]OCC=C(C)OC + [H]; 402.7
C-H: [CH2]C(=CCOC)OC + [H]; 373.5
C-H: CO[CH]C=C(C)OC + [H]; 352.5
C-O: [CH3] + COC(C)=CC[O]; 350.3
C-O: C[O] + [CH2]C=C(C)OC; 294.5
C-O: COCC=C(C)[O] + [CH3]; 247.4

### CC(C=[N+]=[N-])CCN

C-H: [CH2]C(C=[N+]=[N-])CCN + [H]; 427.5
C-H: CC([CH]CN)C=[N+]=[N-] + [H]; 417.7
N-H: CC(C=[N+]=[N-])CC[NH] + [H]; 416.3
C-H: CC([C]=[N+]=[N-])CCN + [H]; 400.9
C-H: CC(C=[N+]=[N-])C[CH]N + [H]; 384.4
C-N: [CH2]CC(C)C=[N+]=[N-] + [NH2]; 360.6
C-C: C[CH]CCN + [CH]=[N+]=[N-]; 356.1
C-C: [CH2]C(C)C=[N+]=[N-] + [CH2]N; 348.2
C-H: C[C](C=[N+]=[N-])CCN + [H]; 303.3
C-C: C[CH]C=[N+]=[N-] + [CH2]CN; 264.2
C-C: [CH3] + [N-]=[N+]=C[CH]CCN; 264.1

### N#CN1CCC(N)CC1

C-N: [C]#N + NC1CC[N]CC1; 466.2
C-H: N#CN1C[CH]C(N)CC1 + [H]; 424.9
N-H: N#CN1CCC([NH])CC1 + [H]; 423.0
C-H: N#CN1[CH]CC(N)CC1 + [H]; 395.6
C-H: N#CN1CC[C](N)CC1 + [H]; 381.3
C-N: N#CN1CC[CH]CC1 + [NH2]; 362.4

### [O-][N+]#CCO

O-H: [O]CC#[N+][O-] + [H]; 446.7
C-C: [C]#[N+][O-] + [CH2]O; 376.7
C-H: [O-][N+]#C[CH]O + [H]; 347.0
C-O: [CH2]C#[N+][O-] + [OH]; 324.8